# Vibrations of Cc1cc(C=O)cc2cc3ccncc3c(C)c12, C16H13NO (computed, isolated molecules, harmonic)

Frequencies (harmonic, cm-1): 49, 65, 110, 136, 149, 163, 181, 222, 251, 273, 298, 310, 325, 350, 396, 427, 468, 499, 522, 528, 537, 566, 571, 577, 616, 680, 698, 737, 762, 796, 817, 839, 871, 903, 906, 919, 945, 988, 995, 1006, 1018, 1025, 1045, 1059, 1063, 1069, 1111, 1179, 1180, 1200, 1262, 1284, 1315, 1318, 1373, 1387, 1409, 1413, 1415, 1426, 1438, 1453, 1459, 1486, 1500, 1505, 1517, 1541, 1564, 1610, 1617, 1660, 1669, 1750, 2931, 3051, 3056, 3121, 3131, 3141, 3165, 3174, 3183, 3184, 3189, 3190, 3202
Zero-point energy: 649 kJ/mol
Entropy at 298.15 K (vibrations below 60 cm^-1 counted as 60): 497.6 J/(mol K)
Rotational constants (GHz): 0.963, 0.259, 0.205